**Computed deprotonation enthalpy by substituent (gas phase, 298.15 K, ±2 kJ/mol)**

substituent	molecule	product	deprotonation enthalpy (kJ/mol)
nitro	O=C(CCl)NC[N+](=O)[O-]	O=C(CCl)N[CH-][N+](=O)[O-]	1429.3
formyl	O=CCNC(=O)CCl	O=C[CH-]NC(=O)CCl	1452.5
acetyl	CC(=O)CNC(=O)CCl	CC(=O)[CH-]NC(=O)CCl	1464.4
carboxy	O=C(O)CNC(=O)CCl	O=C(O)[CH-]NC(=O)CCl	1478.4
cyano	N#CCNC(=O)CCl	N#C[CH-]NC(=O)CCl	1488.1
methoxycarbonyl	COC(=O)CNC(=O)CCl	COC(=O)[CH-]NC(=O)CCl	1492.0
methylsulfonyl	CS(=O)(=O)CNC(=O)CCl	CS(=O)(=O)[CH-]NC(=O)CCl	1494.7
carbamoyl	NC(=O)CNC(=O)CCl	NC(=O)[CH-]NC(=O)CCl	1504.6